# Heats of reaction, calculated (isolated molecules, 298.15 K, from a machine-learned potential, ±3 kJ/mol)

reaction: type | reaction enthalpy (kJ/mol) | ΔG (kJ/mol)
COc1cc([N+](=O)[O-])nc(S)n1 + O = COc1ccnc(S)n1 + O[N+](=O)[O-]: reverse of the nitration of the aromatic ring with nitric acid | 111 | 105
COc1nc(S)ncc1[N+](=O)[O-] + O = COc1ccnc(S)n1 + O[N+](=O)[O-]: reverse of the nitration of the aromatic ring with nitric acid | 93 | 88
ClCSc1c[nH]nn1 + Br = BrCSc1c[nH]nn1 + Cl: reverse of the exchange of bromine for chlorine | -10 | -9
ClC(Br)Sc1c[nH]nn1 + Cl = BrCSc1c[nH]nn1 + ClCl: reverse of the chlorination of a saturated carbon | 99 | 97
CN(C)c1nc(C(F)(F)F)ncc1[N+](=O)[O-] + O = CN(C)c1ccnc(C(F)(F)F)n1 + O[N+](=O)[O-]: reverse of the nitration of the aromatic ring with nitric acid | 91 | 81
CN(C)c1cc([N+](=O)[O-])nc(C(F)(F)F)n1 + O = CN(C)c1ccnc(C(F)(F)F)n1 + O[N+](=O)[O-]: reverse of the nitration of the aromatic ring with nitric acid | 112 | 107
N#CCC(O)(O)C=CCCN = N#CCC(=O)C=CCCN + O: reverse of the hydration of the carbonyl group | 17 | -31
N#CCC(O)(C#N)C=CCCN = N#CCC(=O)C=CCCN + C#N: reverse of the addition of hydrogen cyanide to the carbonyl group | 39 | -9
Nc1nnc(Cl)s1 + 2 O = O=[N+]([O-])c1nnc(Cl)s1 + 3 [H][H]: reverse of the reduction of the nitro group with hydrogen | 516 | 502
CCCCOCC=O = O=CCOCC1CC1 + [H][H]: reverse of the opening of the three-membered ring with hydrogen | 152 | 125
C=O + CCOCC1CC1 = O=CCOCC1CC1 + C: reverse of the exchange of groups with methane | -33 | -25
Nc1n[nH]c([N+](=O)[O-])c1Cl + Cl = Nc1cc([N+](=O)[O-])[nH]n1 + ClCl: reverse of the chlorination of the aromatic ring | 100 | 98
Nc1cc(N)[nH]n1 + 2 O = Nc1cc([N+](=O)[O-])[nH]n1 + 3 [H][H]: reverse of the reduction of the nitro group with hydrogen | 464 | 452
O=[N+]([O-])c1cc(C(F)(F)F)ccc1N=CC=CBr + O = FC(F)(F)c1ccc(N=CC=CBr)cc1 + O[N+](=O)[O-]: reverse of the nitration of the aromatic ring with nitric acid | 102 | 95
FC(F)(F)c1ccc(NCC=CBr)cc1 = FC(F)(F)c1ccc(N=CC=CBr)cc1 + [H][H]: reverse of the hydrogenation of the C=N bond | 86 | 48
N=C(O)CC(Cl)c1ccccc1 + Cl = N=C(O)CCc1ccccc1 + ClCl: reverse of the chlorination of a saturated carbon | 122 | 119
CCC(=N)O + Cc1ccccc1 = N=C(O)CCc1ccccc1 + C: reverse of the exchange of groups with methane | -13 | 0
COC1(Cl)CCN(SC)C(=O)C1 + Cl = COC1CCN(SC)C(=O)C1 + ClCl: reverse of the chlorination of a saturated carbon | 144 | 140
COC1CC(=O)N(SC)C(Cl)C1 + Cl = COC1CCN(SC)C(=O)C1 + ClCl: reverse of the chlorination of a saturated carbon | 129 | 127
O=C1OC(O)C(Cl)C1Cl + Cl = O=C1OC(O)CC1Cl + ClCl: reverse of the chlorination of a saturated carbon | 104 | 101
O=C1CC(Cl)C(=O)O1 + [H][H] = O=C1OC(O)CC1Cl: reverse of the loss of hydrogen from the alcohol | -46 | -9
CP(C)NCC=CCl = CP(C)N=CC=CCl + [H][H]: reverse of the hydrogenation of the C=N bond | 81 | 46
CP(C)N=CC(O)CCl = CP(C)N=CC=CCl + O: reverse of the addition of water to the C=C bond | 45 | -3